**Conformers, computed (gas phase, atoms numbered as in the SMILES, hydrogens last, machine-learned potential, ±0.4 kJ/mol)**

O=C(O[C@H]1CC[C@H]2CCC[C@H]21)[C@@H]1CCCCSCN1

conformer	shape	relative energy (kJ/mol)
1	O1-C2-O3-C4 -1°; C2-O3-C4-C5 168°; O1-C2-C12-C13 120°; hydrogen bond N19-H···O1 2.15 Å	0.00
2	O1-C2-O3-C4 -2°; C2-O3-C4-C5 166°; O1-C2-C12-C13 119°	7.36
3	O1-C2-O3-C4 3°; C2-O3-C4-C5 82°; O1-C2-C12-C13 1°	9.10
4	O1-C2-O3-C4 -1°; C2-O3-C4-C5 167°; O1-C2-C12-C13 -71°	10.41

O=C(O[C@H]1CC[C@H]2CCC[C@@H]21)[C@H]1CCCCSCN1

conformer	shape	relative energy (kJ/mol)
1	O1-C2-O3-C4 0°; C2-O3-C4-C5 163°; O1-C2-C12-C13 -123°; hydrogen bond N19-H···O1 2.13 Å	0.00
2	O1-C2-O3-C4 1°; C2-O3-C4-C5 74°; O1-C2-C12-C13 -113°	1.18
3	O1-C2-O3-C4 -1°; C2-O3-C4-C5 163°; O1-C2-C12-C13 -119°	1.89
4	O1-C2-O3-C4 -1°; C2-O3-C4-C5 163°; O1-C2-C12-C13 -121°; hydrogen bond N19-H···O1 2.14 Å	2.20

O=C(O[C@H]1CC[C@H]2CCC[C@@H]21)[C@@H]1CCCCSCN1

conformer	shape	relative energy (kJ/mol)
1	O1-C2-O3-C4 -2°; C2-O3-C4-C5 167°; O1-C2-C12-C13 120°; hydrogen bond N19-H···O1 2.11 Å	0.00
2	O1-C2-O3-C4 -1°; C2-O3-C4-C5 74°; O1-C2-C12-C13 130°; hydrogen bond N19-H···O1 2.14 Å	1.69
3	O1-C2-O3-C4 -1°; C2-O3-C4-C5 74°; O1-C2-C12-C13 125°	3.57
4	O1-C2-O3-C4 1°; C2-O3-C4-C5 72°; O1-C2-C12-C13 0°	6.89
5	O1-C2-O3-C4 0°; C2-O3-C4-C5 74°; O1-C2-C12-C13 136°	8.24

O=C(O[C@H]1CC[C@H]2CCC[C@H]2C1)[C@H]1CC[C@H]2CSCC[C@H]21

conformer	shape	relative energy (kJ/mol)
1	O1-C2-O3-C4 -1°; C2-O3-C4-C5 159°; O1-C2-C13-C14 -7°; O3 on C4 equatorial; C8 on C7 axial; C10 on C11 equatorial; C15 on C16 axial; C13 on C21 equatorial	0.00
2	O1-C2-O3-C4 -2°; C2-O3-C4-C5 -64°; O1-C2-C13-C14 -14°; O3 on C4 equatorial; C8 on C7 axial; C10 on C11 equatorial; C15 on C16 axial; C13 on C21 equatorial	10.61
3	O1-C2-O3-C4 -1°; C2-O3-C4-C5 85°; O1-C2-C13-C14 -18°	13.57
4	O1-C2-O3-C4 -1°; C2-O3-C4-C5 86°; O1-C2-C13-C14 -12°	13.75
5	O1-C2-O3-C4 -1°; C2-O3-C4-C5 156°; O1-C2-C13-C14 -163°	19.15

O=C(O[C@H]1CC[C@H]2CCC[C@H]2C1)[C@@H]1CC[C@H]2CSCC[C@@H]21

conformer	shape	relative energy (kJ/mol)
1	O1-C2-O3-C4 -2°; C2-O3-C4-C5 161°; O1-C2-C13-C14 -140°	0.00
2	O1-C2-O3-C4 -1°; C2-O3-C4-C5 77°; O1-C2-C13-C14 37°	0.04
3	O1-C2-O3-C4 -2°; C2-O3-C4-C5 77°; O1-C2-C13-C14 -137°	2.13
4	O1-C2-O3-C4 3°; C2-O3-C4-C5 -60°; O1-C2-C13-C14 34°	5.17
5	O1-C2-O3-C4 -2°; C2-O3-C4-C5 83°; O1-C2-C13-C14 -140°	15.85

O=C(O[C@H]1CC[C@H]2CCC[C@@H]2C1)[C@H]1CC[C@H]2CSCC[C@@H]21

conformer	shape	relative energy (kJ/mol)
1	O1-C2-O3-C4 -6°; C2-O3-C4-C5 162°; O1-C2-C13-C14 -9°; O3 on C4 axial; C8 on C7 equatorial; C10 on C11 equatorial; C15 on C16 equatorial; C13 on C21 equatorial	0.00
2	O1-C2-O3-C4 0°; C2-O3-C4-C5 155°; O1-C2-C13-C14 -100°; O3 on C4 axial; C8 on C7 equatorial; C10 on C11 equatorial; C15 on C16 equatorial; C13 on C21 equatorial	4.87
3	O1-C2-O3-C4 -1°; C2-O3-C4-C5 154°; O1-C2-C13-C14 -106°; O3 on C4 axial; C8 on C7 equatorial; C10 on C11 equatorial; C15 on C16 equatorial; C13 on C21 equatorial	5.23
4	O1-C2-O3-C4 -2°; C2-O3-C4-C5 160°; O1-C2-C13-C14 -34°	28.07